Isomers (calculated, isolated molecules, 298.15 K):

C13H14ClNO (±1.1 kJ/mol)

isomer: relative enthalpy (kJ/mol)
O=C(CC1CCC1)/N=C/c1ccc(Cl)cc1: 0.0
O=C(CC1CCC1)/N=C\c1ccc(Cl)cc1: 14.1

C10H19ClSi (±2 kJ/mol)

C[Si](C)(C)[C@H]1C=CCC[C@@H]1CCl: 0.0
C=C[C@H](Cl)C[C@H](C=C)[Si](C)(C)C: 81.8